## Bond dissociation enthalpy by substituent (computed, gas phase, 298.15 K, from a machine-learned potential, ±0.5 kcal/mol)

substituent: molecule | product | bond dissociation enthalpy (kcal/mol)
- isopropenyl: C=C(C)[SiH2]CCl | C=C(C)[SiH2][CH]Cl + [H] | 94.1
- cyclopropyl: ClC[SiH2]C1CC1 | Cl[CH][SiH2]C1CC1 + [H] | 94.4
- H: [SiH3]CCl | [SiH3][CH]Cl + [H] | 94.4
- methyl: C[SiH2]CCl | C[SiH2][CH]Cl + [H] | 94.5
- propynyl: CC#C[SiH2]CCl | CC#C[SiH2][CH]Cl + [H] | 94.9

- isopropyl: CC(C)C(C=O)NC(=O)c1ccccc1 | CC(C)C(C=O)NC(=O)c1c[c]ccc1 + [H] | 112.9
- hydroxy: O=CC(O)NC(=O)c1ccccc1 | O=CC(O)NC(=O)c1c[c]ccc1 + [H] | 113.0
- methoxy: COC(C=O)NC(=O)c1ccccc1 | COC(C=O)NC(=O)c1c[c]ccc1 + [H] | 113.0
- mercapto: O=CC(S)NC(=O)c1ccccc1 | O=CC(S)NC(=O)c1c[c]ccc1 + [H] | 113.0
- trifluoromethyl: O=CC(NC(=O)c1ccccc1)C(F)(F)F | O=CC(NC(=O)c1c[c]ccc1)C(F)(F)F + [H] | 113.1

- propynyl: CC#CCOC(=N)CC(N)=O | CC#CCOC(=[N])CC(N)=O + [H] | 99.4
- chloro: N=C(CC(N)=O)OCCl | [N]=C(CC(N)=O)OCCl + [H] | 99.9
- acetamido: CC(=O)NCOC(=N)CC(N)=O | CC(=O)NCOC(=[N])CC(N)=O + [H] | 100.0
- chloromethyl: N=C(CC(N)=O)OCCCl | [N]=C(CC(N)=O)OCCCl + [H] | 100.0
- trifluoromethoxy: N=C(CC(N)=O)OCOC(F)(F)F | [N]=C(CC(N)=O)OCOC(F)(F)F + [H] | 100.6